## Reaction enthalpies from bond strengths, calculated (gas phase, 298.15 K, bond dissociation enthalpies in kJ/mol, ±2 kJ/mol)

NCC(=O)CC(F)(F)F + hydrogen sulfide (S) -> O=C(S)CC(F)(F)F + methylamine (CN): ΔH 11.2 kJ/mol
  broken: C-C in NCC(=O)CC(F)(F)F 325.3, S-H in hydrogen sulfide (S) 380.5
  formed: C-S in O=C(S)CC(F)(F)F 306.8, C-H in methylamine (CN) 387.8